**Vibrations, computed (gas phase, harmonic)**

COc1ccc(O)nn1, C5H6N2O2:

Frequencies (harmonic, cm-1): 100, 155, 218, 230, 349, 390, 447, 463, 495, 571, 579, 645, 770, 789, 852, 855, 993, 1044, 1059, 1114, 1186, 1192, 1224, 1233, 1309, 1379, 1434, 1466, 1494, 1510, 1516, 1625, 1663, 3058, 3137, 3172, 3214, 3229, 3778
Zero-point energy: 71.4 kcal/mol
Entropy at 298.15 K (vibrations below 60 cm^-1 counted as 60): 360.2 J/(mol K)
Rotational constants (GHz): 4.921, 1.090, 0.897

COc1ccc(OC)nn1, C6H8N2O2:

Frequencies (harmonic, cm-1): 90, 110, 163, 187, 204, 229, 288, 358, 393, 452, 539, 566, 574, 635, 770, 784, 839, 854, 994, 1044, 1053, 1066, 1114, 1186, 1186, 1188, 1220, 1235, 1304, 1382, 1392, 1448, 1488, 1493, 1493, 1509, 1510, 1522, 1605, 1664, 3058, 3058, 3137, 3137, 3172, 3173, 3212, 3227
Zero-point energy: 89.1 kcal/mol
Entropy at 298.15 K (vibrations below 60 cm^-1 counted as 60): 386.7 J/(mol K)
Rotational constants (GHz): 3.831, 0.797, 0.665

COc1ccc(SC)nn1, C6H8N2OS:

Frequencies (harmonic, cm-1): 73, 86, 141, 155, 183, 214, 254, 322, 326, 418, 418, 516, 545, 632, 686, 745, 762, 828, 847, 984, 993, 994, 1043, 1050, 1094, 1164, 1186, 1205, 1230, 1338, 1350, 1360, 1445, 1463, 1481, 1493, 1504, 1509, 1583, 1645, 3059, 3063, 3139, 3162, 3166, 3173, 3197, 3221
Zero-point energy: 86.4 kcal/mol
Entropy at 298.15 K (vibrations below 60 cm^-1 counted as 60): 411.6 J/(mol K)
Rotational constants (GHz): 3.305, 0.622, 0.527

CS(=O)(=O)c1ccc(O)nn1, C5H6N2O3S:

Frequencies (harmonic, cm-1): 32, 85, 159, 192, 215, 275, 307, 331, 372, 422, 456, 503, 522, 534, 589, 639, 679, 772, 791, 858, 865, 977, 982, 1007, 1051, 1106, 1161, 1201, 1202, 1226, 1327, 1352, 1379, 1425, 1453, 1464, 1477, 1614, 1631, 3067, 3173, 3190, 3218, 3230, 3766
Zero-point energy: 74.7 kcal/mol
Entropy at 298.15 K (vibrations below 60 cm^-1 counted as 60): 410.8 J/(mol K)
Rotational constants (GHz): 2.598, 0.593, 0.537